Tautomers, computed (gas phase, 298.15 K, from a machine-learned potential, ±1.7 kJ/mol):

tautomer A: tautomer B | ΔH (A to B) (kJ/mol) | ΔG (A to B) (kJ/mol) | B at equilibrium (%)
- CS(=O)C1CCOC1=O: CS(=O)C1=C(O)OCC1 | 70 | 70 | <1